Computed electron affinities of radicals (gas phase, 298.15 K, from a machine-learned potential, ±3 kJ/mol)

radical	anion	electron affinity (kJ/mol)
[NH]c1cccc(Oc2cccs2)c1	[NH-]c1cccc(Oc2cccs2)c1	186.7
[NH]c1cccc2cc3c(CO)nnc(Cl)c3nc12	[NH-]c1cccc2cc3c(CO)nnc(Cl)c3nc12	263.2
Nc1cccc2cc3c(C[O])nnc(Cl)c3nc12	Nc1cccc2cc3c(C[O-])nnc(Cl)c3nc12	273.0
[NH]c1ccccc1C(=O)OC=NO	[NH-]c1ccccc1C(=O)OC=NO	247.1
Nc1ccccc1C(=O)OC=N[O]	Nc1ccccc1C(=O)OC=N[O-]	225.2
[NH]c1ccccc1CCCc1cnsn1	[NH-]c1ccccc1CCCc1cnsn1	192.7
[NH]c1ccccc1NC(=O)C1(C(F)(F)F)CCSC1	[NH-]c1ccccc1NC(=O)C1(C(F)(F)F)CCSC1	220.7
Nc1ccccc1[N]C(=O)C1(C(F)(F)F)CCSC1	Nc1ccccc1[N-]C(=O)C1(C(F)(F)F)CCSC1	288.1
[NH]c1ccccc1S(=O)(=O)c1ccc2nnncc2c1	[NH-]c1ccccc1S(=O)(=O)c1ccc2nnncc2c1	288.4